## Conformers of C=CC/C=C\[C@H]1C[C@@H]1C(=O)OC, computed (isolated molecules, atoms numbered as in the SMILES, hydrogens last, machine-learned potential, ±0.004 eV)

conformer,shape,energy above the lowest (eV)
1,C1-C2-C3-C4 -116°; C2-C3-C4-C5 -118°; C4-C5-C6-C7 150°; C7-C8-C9-O10 -30°; C8-C9-O11-C12 180°,0.000
2,C1-C2-C3-C4 -9°; C2-C3-C4-C5 109°; C4-C5-C6-C7 -119°; C7-C8-C9-O10 -27°; C8-C9-O11-C12 180°,0.033
3,C1-C2-C3-C4 -116°; C2-C3-C4-C5 -118°; C4-C5-C6-C7 -145°; C7-C8-C9-O10 -29°; C8-C9-O11-C12 180°,0.063
4,C1-C2-C3-C4 9°; C2-C3-C4-C5 -114°; C4-C5-C6-C7 -146°; C7-C8-C9-O10 -28°; C8-C9-O11-C12 179°,0.066